Vibrations of C[C@@H](c1ccc2ccncc2c1)c1nc2c([nH]1)N[C@H](C#N)C2, C17H15N5 (computed, gas phase, harmonic)

Vibrational wavenumbers, cm⁻¹: 14, 24, 34, 51, 101, 126, 151, 162, 183, 200, 223, 238, 248, 260, 296, 307, 372, 385, 413, 438, 471, 482, 509, 513, 554, 565, 594, 629, 661, 671, 677, 703, 722, 747, 753, 793, 796, 802, 814, 838, 865, 885, 900, 903, 953, 968, 971, 985, 988, 995, 1010, 1036, 1043, 1056, 1086, 1102, 1150, 1160, 1174, 1189, 1207, 1214, 1235, 1257, 1279, 1294, 1297, 1308, 1321, 1340, 1364, 1390, 1396, 1403, 1414, 1420, 1431, 1458, 1483, 1495, 1498, 1505, 1527, 1542, 1564, 1615, 1634, 1663, 1680, 2285, 3017, 3048, 3052, 3110, 3116, 3130, 3146, 3146, 3162, 3171, 3181, 3190, 3199, 3522, 3661
Zero-point energy: 184.9 kcal/mol
Entropy at 298.15 K (vibrations below 60 cm^-1 counted as 60): 566.7 J/(mol K)
Rotational constants (GHz): 0.686, 0.125, 0.118